Geometry, calculated (isolated molecules, Å, at the energy minimum)

29
C11H12FN3OS
H -0.9623 -1.4723 -1.3766
H 1.0000 0.7632 0.7526
C -1.8977 -1.3265 2.7561
H 1.9119 2.7508 -0.8204
C 0.0328 1.5318 -0.9503
C 2.2389 -0.6258 -0.9421
F 1.6237 -0.8271 2.3133
H 2.6464 -1.5806 -1.2704
H 2.3526 0.0978 -1.7611
S 0.1617 -2.0461 4.1017
O -2.0928 0.1865 0.3763
C -0.9676 -0.0306 0.7801
H 0.1192 -0.7014 -2.5522
H -2.1864 -2.4958 4.5898
H 2.8163 -0.2823 -0.0850
H 0.4819 -2.3232 -1.9296
C -1.0419 1.7790 -1.7819
H -1.2970 3.3554 -3.1688
N 0.4766 3.3937 -2.1856
C 0.3840 -1.1350 2.6670
H -1.9832 1.2748 -1.8946
N 0.8523 -0.8170 -0.5517
C 0.9414 2.5707 -1.2533
C 0.2755 0.4130 0.0153
C -1.5462 -2.0078 3.8757
C 0.0803 -1.3466 -1.6648
N -0.7291 2.8849 -2.4899
H -2.9121 -1.1784 2.4227
C -0.7790 -0.8051 2.0277
SMILES: CN(C)[C@H](C(=O)c1ccsc1F)c1cn[nH]c1